## Geometry, calculated (isolated molecules, Å, at the energy minimum)

### C#C[C@@H]1C[N@@]1COC, C6H9NO

17
C#C[C@@H]1C[N@@]1COC
H -1.9882 -1.2650 1.0799
H 3.3939 -2.7141 0.6085
H 0.9392 1.2094 -1.6682
O -0.2028 1.9507 -0.0998
C -1.0956 -1.4843 0.5056
C 0.3403 2.0794 -1.4031
C 0.1823 -0.9068 1.0066
C 2.4742 -2.1970 0.7236
C 1.4316 -1.6044 0.8436
C -1.1084 0.9002 0.0026
H -1.9008 0.9842 -0.7500
H -0.4581 2.2018 -2.1406
H -1.5477 0.9770 1.0044
H 0.9622 2.9688 -1.3945
H 0.1150 -0.2775 1.8863
H -1.0778 -2.4375 -0.0002
N -0.4593 -0.3849 -0.2044

Rotational constants (GHz): 3.532, 1.309, 1.052

### C#C[C@@H]1C[N@]1COC, C6H9NO

17
C#C[C@@H]1C[N@]1COC
C -0.7026 0.3496 0.2171
H -1.0141 1.2425 -2.2463
H -1.9679 2.6433 -1.7026
O -1.0782 1.6237 -0.2056
N 0.3899 -0.1553 -0.6026
C -1.6935 1.6166 -1.4813
C 1.7197 0.1827 -0.1225
H -2.5938 0.9956 -1.4690
C 0.6189 -2.2195 2.3796
H 1.5555 -1.9504 -0.7099
H 2.4511 0.4130 -0.8825
H 1.7828 0.7586 0.7927
C 0.8935 -1.7451 1.3056
C 1.2125 -1.2131 0.0021
H -0.4216 0.4479 1.2682
H -1.5333 -0.3585 0.1282
H 0.3810 -2.6314 3.3289

Rotational constants (GHz): 4.519, 1.201, 1.050

### C#C[C@@H]1C[N@]1Cc1ccccc1, C11H11N

23
C#C[C@@H]1C[N@]1Cc1ccccc1
N 1.3408 1.2157 0.7042
C 0.2863 1.9657 1.4062
C 0.3420 -0.6577 -0.5168
H 1.4959 -1.2943 1.1689
H -3.0918 2.3654 -0.0724
C -1.2473 -2.2719 -1.3649
C 0.9983 0.6946 -0.6142
H -1.3169 -4.1575 -0.3398
H 1.2557 3.2354 -0.1001
H 0.4443 -3.5314 1.2824
H -2.0217 -2.5346 -2.0717
C -0.6545 -1.0152 -1.4215
C 0.7324 -1.5752 0.4575
H -0.9747 -0.3003 -2.1689
H 0.3429 1.3745 -1.1701
C -2.1204 2.2554 0.3416
C -0.8531 -3.1827 -0.3916
H 0.2826 1.8031 2.4745
C -1.0189 2.1322 0.8166
C 0.1363 -2.8294 0.5202
H 1.9369 0.6165 -1.1675
C 1.4575 2.6598 0.7954
H 2.2472 3.0318 1.4320

Rotational constants (GHz): 1.798, 0.630, 0.549

### C#C[C@@H]1C[N@]1S, C4H5NS

11
C#C[C@@H]1C[N@]1S
H 0.5298 -0.0079 -1.6430
H -1.0374 -1.6179 0.5089
N -1.3218 0.2362 -0.5304
H 0.2240 1.9575 -0.0680
C 1.4815 0.0322 1.7500
S -1.1053 1.9075 -0.2874
C 0.5913 -0.3341 1.0240
H 2.2669 0.3478 2.3908
H -0.7866 -1.2401 -1.9984
C -0.3619 -0.5233 -1.3099
C -0.4806 -0.7581 0.1635

Rotational constants (GHz): 4.585, 2.496, 1.793

### C#C[C@@H]1CN1c1ccc(Cl)cc1, C10H8ClN

20
C#C[C@@H]1CN1c1ccc(Cl)cc1
C -1.6783 1.3136 -1.0277
H -1.7237 -0.8277 -0.9385
H 1.1018 3.2193 -0.6687
C 1.0525 1.0712 -0.5615
C 0.4890 2.3318 -0.7218
H -2.7376 1.4193 -1.2080
H 2.1156 0.9764 -0.3898
C -1.1090 0.0587 -0.8749
N 0.8347 -1.3571 -0.5661
C -1.2079 -1.4358 2.4100
H 2.0336 -0.8451 1.1716
C 0.2591 -0.0703 -0.6355
C -0.8738 2.4439 -0.9498
H 2.6723 -2.2253 0.1376
Cl -1.5837 4.0127 -1.1419
H 0.3635 -3.2881 0.2427
C -0.4278 -1.8110 1.5711
C 0.4777 -2.2568 0.5443
H -1.8869 -1.1009 3.1544
C 1.8289 -1.6288 0.4527

Rotational constants (GHz): 1.914, 0.448, 0.402

### C#C[C@@H]1CN1c1ccc(N)cc1, C10H10N2

22
C#C[C@@H]1CN1c1ccc(N)cc1
C -1.3806 -0.2202 -0.4164
H 0.5666 2.8212 0.9228
C 1.0859 -2.3421 0.9943
N -1.2334 3.4451 -0.9307
N -0.2152 -1.6716 1.1747
C -0.4259 -0.4028 0.5776
H 1.4338 -2.8526 1.8809
H 3.7307 -0.7266 -1.0399
H -0.4643 4.0896 -0.8481
H -0.6400 -3.7247 0.6879
H 1.0098 0.5742 1.8313
C 2.1140 -1.7261 0.1959
C -0.1476 -2.8378 0.3168
C 0.0183 1.9692 0.5416
C -1.6369 1.0476 -0.9270
C 0.2682 0.7068 1.0560
H -2.3902 1.1736 -1.6940
C 2.9774 -1.1932 -0.4553
H -0.1934 -2.6740 -0.7528
H -1.9378 -1.0690 -0.7887
C -0.9373 2.1575 -0.4594
H -1.6022 3.4559 -1.8675

Rotational constants (GHz): 1.947, 0.617, 0.539